# Computed conformers (isolated molecules, atoms numbered as in the SMILES, hydrogens last, ±0.004 eV)

## COCN(C)C(=O)Cc1ccccc1

conformer	shape	relative energy (eV)
1	C1-O2-C3-N4 71°; O2-C3-N4-C5 72°; C3-N4-C6-O7 3°; N4-C6-C8-C9 67°; C6-C8-C9-C10 -136°	0.000
2	C1-O2-C3-N4 69°; O2-C3-N4-C5 64°; C3-N4-C6-O7 176°; N4-C6-C8-C9 -73°; C6-C8-C9-C10 -46°	0.009
3	C1-O2-C3-N4 178°; O2-C3-N4-C5 -85°; C3-N4-C6-O7 -175°; N4-C6-C8-C9 78°; C6-C8-C9-C10 43°	0.027
4	C1-O2-C3-N4 177°; O2-C3-N4-C5 -84°; C3-N4-C6-O7 -179°; N4-C6-C8-C9 80°; C6-C8-C9-C10 40°	0.029
5	C1-O2-C3-N4 -173°; O2-C3-N4-C5 -68°; C3-N4-C6-O7 -161°; N4-C6-C8-C9 -77°; C6-C8-C9-C10 140°	0.037

## COc1ccc(CCl)o1

conformer	shape	relative energy (eV)
1	C1-O2-C3-C4 2°; C5-C6-C7-Cl8 -103°	0.000
2	C1-O2-C3-C4 -179°; C5-C6-C7-Cl8 -104°	0.048

## CC[C@H](CC=O)C(C)C

conformer	shape	relative energy (eV)
1	C1-C2-C3-C4 -175°; C2-C3-C4-C5 74°; C3-C4-C5-O6 7°; C2-C3-C7-C8 -170°	0.000
2	C1-C2-C3-C4 -177°; C2-C3-C4-C5 67°; C3-C4-C5-O6 -125°; C2-C3-C7-C8 -172°	0.013
3	C1-C2-C3-C4 65°; C2-C3-C4-C5 54°; C3-C4-C5-O6 -125°; C2-C3-C7-C8 -174°	0.024
4	C1-C2-C3-C4 -50°; C2-C3-C4-C5 -67°; C3-C4-C5-O6 -117°; C2-C3-C7-C8 179°	0.061
5	C1-C2-C3-C4 -54°; C2-C3-C4-C5 89°; C3-C4-C5-O6 -134°; C2-C3-C7-C8 -43°	0.074

## C#CCC[C@](O)(C#N)CC=C

conformer	shape	relative energy (eV)
1	C2-C3-C4-C5 180°; C3-C4-C5-O6 57°; C4-C5-O6-H17 166°; C4-C5-C9-C10 -179°; C5-C9-C10-C11 105°	0.000
2	C2-C3-C4-C5 180°; C3-C4-C5-O6 59°; C4-C5-O6-H17 -176°; C4-C5-C9-C10 -59°; C5-C9-C10-C11 125°	0.101
3	C2-C3-C4-C5 -175°; C3-C4-C5-O6 59°; C4-C5-O6-H17 82°; C4-C5-C9-C10 -63°; C5-C9-C10-C11 -102°	0.102
4	C2-C3-C4-C5 79°; C3-C4-C5-O6 173°; C4-C5-O6-H17 85°; C4-C5-C9-C10 -62°; C5-C9-C10-C11 -101°	0.109
5	C2-C3-C4-C5 -177°; C3-C4-C5-O6 -180°; C4-C5-O6-H17 -174°; C4-C5-C9-C10 -54°; C5-C9-C10-C11 126°	0.119

## C[S@](=O)/N=C/C=C\[Si](C)(C)C

conformer	shape	relative energy (eV)
1	C1-S2-N4-C5 121°; N4-C5-C6-C7 178°; C6-C7-Si8-C9 180°	0.000
2	C1-S2-N4-C5 121°; N4-C5-C6-C7 177°; C6-C7-Si8-C9 -177°	0.000
3	C1-S2-N4-C5 122°; N4-C5-C6-C7 -9°; C6-C7-Si8-C9 -175°	0.102
4	C1-S2-N4-C5 121°; N4-C5-C6-C7 -16°; C6-C7-Si8-C9 -170°	0.103

## C[S@](=O)/N=C\C=C/[Si](C)(C)C

conformer	shape	relative energy (eV)
1	C1-S2-N4-C5 132°; N4-C5-C6-C7 178°; C6-C7-Si8-C9 -62°	0.000
2	C1-S2-N4-C5 -99°; N4-C5-C6-C7 173°; C6-C7-Si8-C9 -177°	0.164
3	C1-S2-N4-C5 -117°; N4-C5-C6-C7 178°; C6-C7-Si8-C9 62°	0.165
4	C1-S2-N4-C5 -97°; N4-C5-C6-C7 171°; C6-C7-Si8-C9 -58°	0.165